# Calculated bond lengths and angles (gas phase, atoms numbered as in the SMILES, hydrogens last)

## O=S(=O)(N[C@@H]1C[C@@H]2CCNC[C@@H]2CN1)c1cccnc1

bond	length (Å)
O1=S2	1.433
S2=O3	1.426
S2-N4	1.635
N4-C5	1.456
C5-C6	1.516
C6-C7	1.529
C7-C8	1.542
C8-C9	1.523
C9-N10	1.467
N10-C11	1.471
C11-C12	1.520
C12-C13	1.520
C13-N14	1.460
S2-C15	1.760
C15:C16	1.386
C16:C17	1.389
C17:C18	1.388
C18:N19	1.339
N19:C20	1.330
N14-C5	1.452
C20:C15	1.394
C12-C7	1.539

angle	value (degrees)
O1-S2-O3	121.0
O1-S2-N4	110.8
O1-S2-C15	106.3
O3-S2-N4	105.8
O3-S2-C15	109.0
N4-S2-C15	102.4
S2-N4-C5	118.8
N4-C5-C6	109.2
N4-C5-N14	110.7
C6-C5-N14	108.8
C5-C6-C7	113.0
C6-C7-C8	110.0
C6-C7-C12	111.7
C8-C7-C12	110.2

## O=S(=O)(N[C@@H]1C[C@@H]2CCNC[C@H]2CN1)c1cccnc1

bond	length (Å)
O1=S2	1.432
S2=O3	1.427
S2-N4	1.636
N4-C5	1.457
C5-C6	1.520
C6-C7	1.522
C7-C8	1.523
C8-C9	1.527
C9-N10	1.460
N10-C11	1.459
C11-C12	1.526
C12-C13	1.518
C13-N14	1.462
S2-C15	1.759
C15:C16	1.391
C16:C17	1.384
C17:C18	1.393
C18:N19	1.334
N19:C20	1.336
N14-C5	1.453
C20:C15	1.390
C12-C7	1.527

angle	value (degrees)
O1-S2-O3	121.2
O1-S2-N4	110.7
O1-S2-C15	106.6
O3-S2-N4	105.7
O3-S2-C15	108.7
N4-S2-C15	102.4
S2-N4-C5	118.7
N4-C5-C6	109.4
N4-C5-N14	110.2
C6-C5-N14	109.9
C5-C6-C7	110.8
C6-C7-C8	113.2
C6-C7-C12	110.1
C8-C7-C12	110.3

## COC(=O)[C@@]1(OCN[C@@H]2CSCC[C@@H](C(F)(F)F)S2)CCC[C@@H]1S

bond	length (Å)
C1-O2	1.435
O2-C3	1.340
C3=O4	1.203
C3-C5	1.538
C5-O6	1.402
O6-C7	1.447
C7-N8	1.415
N8-C9	1.463
C9-C10	1.533
C10-S11	1.803
S11-C12	1.809
C12-C13	1.521
C13-C14	1.531
C14-C15	1.517
C15-F16	1.341
C15-F17	1.338
C15-F18	1.338
C14-S19	1.820
C5-C20	1.541
C20-C21	1.542
C21-C22	1.542
C22-C23	1.525
C23-S24	1.828
C23-C5	1.544
S19-C9	1.811

angle	value (degrees)
C1-O2-C3	114.4
O2-C3-O4	123.6
O2-C3-C5	112.2
O4-C3-C5	124.2
C3-C5-O6	108.3
C3-C5-C20	113.4
C3-C5-C23	107.4
O6-C5-C20	114.9
O6-C5-C23	108.6
C20-C5-C23	103.8
C5-O6-C7	114.9
O6-C7-N8	111.9
C7-N8-C9	119.1
N8-C9-C10	113.2

## COC(=O)[C@@]1(OCN[C@H]2CSCC[C@@H](C(F)(F)F)S2)CCC[C@@H]1S

bond	length (Å)
C1-O2	1.438
O2-C3	1.336
C3=O4	1.207
C3-C5	1.523
C5-O6	1.408
O6-C7	1.428
C7-N8	1.430
N8-C9	1.439
C9-C10	1.523
C10-S11	1.806
S11-C12	1.810
C12-C13	1.527
C13-C14	1.523
C14-C15	1.515
C15-F16	1.343
C15-F17	1.336
C15-F18	1.339
C14-S19	1.820
C5-C20	1.535
C20-C21	1.540
C21-C22	1.545
C22-C23	1.531
C23-S24	1.808
C23-C5	1.539
S19-C9	1.842

angle	value (degrees)
C1-O2-C3	114.6
O2-C3-O4	123.4
O2-C3-C5	112.9
O4-C3-C5	123.6
C3-C5-O6	111.0
C3-C5-C20	109.2
C3-C5-C23	116.1
O6-C5-C20	104.6
O6-C5-C23	114.5
C20-C5-C23	100.0
C5-O6-C7	118.5
O6-C7-N8	107.1
C7-N8-C9	116.6
N8-C9-C10	107.9

## COC(=O)[C@@]1(OCN[C@H]2CSCC[C@H](C(F)(F)F)S2)CCC[C@@H]1S

bond	length (Å)
C1-O2	1.434
O2-C3	1.341
C3=O4	1.204
C3-C5	1.520
C5-O6	1.412
O6-C7	1.441
C7-N8	1.430
N8-C9	1.458
C9-C10	1.525
C10-S11	1.803
S11-C12	1.810
C12-C13	1.530
C13-C14	1.533
C14-C15	1.518
C15-F16	1.332
C15-F17	1.339
C15-F18	1.343
C14-S19	1.808
C5-C20	1.537
C20-C21	1.541
C21-C22	1.544
C22-C23	1.529
C23-S24	1.809
C23-C5	1.541
S19-C9	1.821

angle	value (degrees)
C1-O2-C3	114.4
O2-C3-O4	123.5
O2-C3-C5	111.7
O4-C3-C5	124.7
C3-C5-O6	112.6
C3-C5-C20	109.3
C3-C5-C23	115.5
O6-C5-C20	105.5
O6-C5-C23	112.6
C20-C5-C23	100.1
C5-O6-C7	119.9
O6-C7-N8	108.9
C7-N8-C9	114.3
N8-C9-C10	109.5

## C#CCCOC(=O)/C=C/C(C)(C)C

bond	length (Å)
C1#C2	1.205
C2-C3	1.460
C3-C4	1.523
C4-O5	1.432
O5-C6	1.350
C6=O7	1.207
C6-C8	1.476
C8=C9	1.335
C9-C10	1.501
C10-C11	1.523
C10-C12	1.532
C10-C13	1.532

angle	value (degrees)
C1-C2-C3	177.8
C2-C3-C4	110.5
C3-C4-O5	110.6
C4-O5-C6	115.5
O5-C6-O7	123.4
O5-C6-C8	110.5
O7-C6-C8	126.1
C6-C8-C9	120.0
C8-C9-C10	126.9
C9-C10-C11	112.6
C9-C10-C12	107.9
C9-C10-C13	108.0
C11-C10-C12	109.6
C11-C10-C13	109.7